## Calculated enthalpies of isomers (isolated molecules, 298.15 K, ±0.2 kcal/mol)

### C3H4BrF2NO

isomer: relative enthalpy (kcal/mol)
O/N=C(/Br)CC(F)F: 2.9
O/N=C(\Br)CC(F)F: 0.0

### C9H16O2Si

C=C/C=C(\OC)C(=O)[Si](C)(C)C: 1.2
C=C/C=C(/OC)C(=O)[Si](C)(C)C: 0.0

### C8H13NS

C=C/C=C\S[C@H](C=C)CN: 0.1
C=C/C=C/S[C@H](C=C)CN: 0.0

### C13H19NO

O[C@H](c1ccccc1)[C@H]1CCCCCN1: 0.9
O[C@H](c1ccccc1)[C@@H]1CCCCCN1: 0.0